# Computed conformers (isolated molecules, atoms numbered as in the SMILES, hydrogens last, from a machine-learned potential, ±0.004 eV)

## OC[C@H](Cl)CBr

conformer: shape, ΔE (eV)
1: H7-O1-C2-C3 -65°; O1-C2-C3-Cl4 62°; C2-C3-C5-Br6 -70°, 0.000
2: H7-O1-C2-C3 61°; O1-C2-C3-Cl4 -62°; C2-C3-C5-Br6 -68°, 0.025
3: H7-O1-C2-C3 -63°; O1-C2-C3-Cl4 64°; C2-C3-C5-Br6 -172°, 0.073
4: H7-O1-C2-C3 85°; O1-C2-C3-Cl4 73°; C2-C3-C5-Br6 -58°, 0.082
5: H7-O1-C2-C3 59°; O1-C2-C3-Cl4 -61°; C2-C3-C5-Br6 -172°, 0.087

## OC[C@H](Cl)Cc1ccccc1

1: H12-O1-C2-C3 -61°; O1-C2-C3-Cl4 65°; C2-C3-C5-C6 -64°; C3-C5-C6-C7 95°, 0.000
2: H12-O1-C2-C3 57°; O1-C2-C3-Cl4 -61°; C2-C3-C5-C6 -174°; C3-C5-C6-C7 -100°, 0.044
3: H12-O1-C2-C3 60°; O1-C2-C3-Cl4 -63°; C2-C3-C5-C6 52°; C3-C5-C6-C7 -93°, 0.066
4: H12-O1-C2-C3 177°; O1-C2-C3-Cl4 -174°; C2-C3-C5-C6 -172°; C3-C5-C6-C7 -98°, 0.106
5: H12-O1-C2-C3 -165°; O1-C2-C3-Cl4 70°; C2-C3-C5-C6 -62°; C3-C5-C6-C7 -80°, 0.111